# Bond lengths and angles of O=C(S)CC(=O)c1ccccc1 (calculated, isolated molecules, atoms numbered as in the SMILES, hydrogens last)

bond	length (Å)
O1=C2	1.204
C2-S3	1.774
C2-C4	1.521
C4-C5	1.521
C5=O6	1.216
C5-C7	1.485
C7:C8	1.396
C8:C9	1.391
C9:C10	1.390
C10:C11	1.394
C11:C12	1.386
C12:C7	1.398

angle	value (degrees)
O1-C2-S3	120.2
O1-C2-C4	122.9
S3-C2-C4	116.9
C2-C4-C5	111.9
C4-C5-O6	119.5
C4-C5-C7	118.7
O6-C5-C7	121.8
C5-C7-C8	121.9
C5-C7-C12	118.3
C8-C7-C12	119.8
C7-C8-C9	119.9
C8-C9-C10	120.1
C9-C10-C11	120.2
C10-C11-C12	120.0